## Conformers, calculated (gas phase, atoms numbered as in the SMILES, hydrogens last, machine-learned potential, ±0.1 kcal/mol)

### CO[C@@H]1C(=O)N[C@H]1CO

{"conformer": "1", "shape": "C1-O2-C3-C4 -79°; N6-C7-C8-O9 53°; C7-C8-O9-H18 -53°", "relative_energy_kcal_per_mol": 0.00}
{"conformer": "2", "shape": "C1-O2-C3-C4 -76°; N6-C7-C8-O9 -68°; C7-C8-O9-H18 177°", "relative_energy_kcal_per_mol": 0.67}
{"conformer": "3", "shape": "C1-O2-C3-C4 -78°; N6-C7-C8-O9 -66°; C7-C8-O9-H18 77°", "relative_energy_kcal_per_mol": 1.20}
{"conformer": "4", "shape": "C1-O2-C3-C4 -179°; N6-C7-C8-O9 53°; C7-C8-O9-H18 -53°", "relative_energy_kcal_per_mol": 1.76}
{"conformer": "5", "shape": "C1-O2-C3-C4 -79°; N6-C7-C8-O9 168°; C7-C8-O9-H18 63°", "relative_energy_kcal_per_mol": 1.88}

18
CO[C@@H]1C(=O)N[C@H]1CO conformer 1, 0.00 kcal/mol
C 2.5804 1.0038 -0.1558
O 1.5904 0.1316 -0.6835
C 0.3890 0.2456 0.0112
C 0.3199 -0.4972 1.3681
O 0.9601 -0.5131 2.3836
N -0.7694 -1.2275 0.9392
C -0.6845 -0.7590 -0.4584
C -1.9834 -0.2018 -0.9951
O -2.5218 0.7976 -0.1552
H 2.8205 0.7425 0.8749
H 2.2345 2.0400 -0.1936
H 3.4605 0.8930 -0.7808
H 0.0315 1.2780 0.0615
H -1.0924 -2.1128 1.2970
H -0.2530 -1.4949 -1.1376
H -1.8031 0.2646 -1.9623
H -2.6994 -1.0167 -1.1431
H -2.5799 0.4264 0.7297

18
CO[C@@H]1C(=O)N[C@H]1CO conformer 2, 0.67 kcal/mol
C -2.1046 -1.3182 1.4472
O -1.2069 -1.2626 0.3473
C -0.3715 -0.1530 0.4289
C -0.9922 1.2205 0.0542
O -1.9042 1.8947 0.4562
N -0.0887 1.3689 -0.9592
C 0.5193 0.0433 -0.8147
C 2.0064 0.0600 -0.5985
O 2.5909 0.5224 -1.8066
H -2.7404 -0.4335 1.4768
H -1.5519 -1.3955 2.3878
H -2.7113 -2.2073 1.3105
H 0.1767 -0.1245 1.3783
H -0.0021 2.0619 -1.6834
H 0.2481 -0.6417 -1.6174
H 2.2459 0.7287 0.2333
H 2.3473 -0.9500 -0.3532
H 3.5392 0.5859 -1.6877

18
CO[C@@H]1C(=O)N[C@H]1CO conformer 3, 1.20 kcal/mol
C 0.5867 -2.2514 1.6610
O 1.0161 -1.1930 0.8156
C -0.0466 -0.3888 0.4172
C -0.9375 -0.9534 -0.7201
O -1.5741 -1.9554 -0.9016
N -0.6659 0.1401 -1.5095
C 0.3562 0.6964 -0.6028
C 0.1146 2.1323 -0.2108
O 0.2287 3.0066 -1.3206
H -0.1269 -2.8962 1.1483
H 1.4739 -2.8174 1.9249
H 0.1261 -1.8522 2.5690
H -0.6185 -0.0111 1.2728
H -0.7295 0.2018 -2.5130
H 1.3730 0.5429 -0.9615
H -0.8695 2.2227 0.2577
H 0.8687 2.4438 0.5108
H -0.5755 2.9324 -1.8373

18
CO[C@@H]1C(=O)N[C@H]1CO conformer 4, 1.76 kcal/mol
C 0.8149 1.8899 -1.4860
O 0.1749 1.8807 -0.2251
C -0.4738 0.6773 0.0185
C -1.1959 0.6531 1.3796
O -1.9837 1.3493 1.9515
N -0.5415 -0.5099 1.7366
C 0.3794 -0.4973 0.5868
C 0.4111 -1.8011 -0.1798
O -0.8780 -2.2174 -0.5777
H 0.0935 1.7142 -2.2882
H 1.5988 1.1291 -1.5412
H 1.2623 2.8710 -1.6080
H -1.1102 0.3677 -0.8154
H -0.4033 -0.8735 2.6663
H 1.3862 -0.1598 0.8409
H 0.9030 -2.5712 0.4241
H 0.9926 -1.6739 -1.0921
H -1.4303 -2.2282 0.2093

### Cc1c(CC(F)(F)F)nnn1C#CNCc1c[nH]cn1

{"conformer": "1", "shape": "C2-C3-C4-C5 78°; C3-C4-C5-F6 -62°; C13-N14-C15-C16 59°; N14-C15-C16-C17 -118°", "relative_energy_kcal_per_mol": 0.00}
{"conformer": "2", "shape": "C2-C3-C4-C5 76°; C3-C4-C5-F6 -61°; C13-N14-C15-C16 67°; N14-C15-C16-C17 -96°", "relative_energy_kcal_per_mol": 0.22}
{"conformer": "3", "shape": "C2-C3-C4-C5 77°; C3-C4-C5-F6 60°; C13-N14-C15-C16 65°; N14-C15-C16-C17 -92°", "relative_energy_kcal_per_mol": 0.23}
{"conformer": "4", "shape": "C2-C3-C4-C5 79°; C3-C4-C5-F6 -61°; C13-N14-C15-C16 176°; N14-C15-C16-C17 135°", "relative_energy_kcal_per_mol": 1.05}
{"conformer": "5", "shape": "C2-C3-C4-C5 76°; C3-C4-C5-F6 179°; C13-N14-C15-C16 175°; N14-C15-C16-C17 134°", "relative_energy_kcal_per_mol": 1.07}

### C[C@@H]1OS[C@@H](NNC(F)F)[C@H]1S

{"conformer": "1", "shape": "S4-C5-N6-N7 -63°; C5-N6-N7-C8 -156°; N6-N7-C8-F9 -65°; C5-C11-S12-H22 -167°", "relative_energy_kcal_per_mol": 0.00}
{"conformer": "2", "shape": "S4-C5-N6-N7 -66°; C5-N6-N7-C8 -157°; N6-N7-C8-F9 179°; C5-C11-S12-H22 30°", "relative_energy_kcal_per_mol": 0.01}
{"conformer": "3", "shape": "S4-C5-N6-N7 -166°; C5-N6-N7-C8 93°; N6-N7-C8-F9 -69°; C5-C11-S12-H22 64°", "relative_energy_kcal_per_mol": 0.65}
{"conformer": "4", "shape": "S4-C5-N6-N7 -58°; C5-N6-N7-C8 -97°; N6-N7-C8-F9 67°; C5-C11-S12-H22 69°", "relative_energy_kcal_per_mol": 1.13}
{"conformer": "5", "shape": "S4-C5-N6-N7 54°; C5-N6-N7-C8 164°; N6-N7-C8-F9 -81°; C5-C11-S12-H22 57°", "relative_energy_kcal_per_mol": 2.56}

### CC/C=C/C1CC1

{"conformer": "1", "shape": "C1-C2-C3-C4 119°; C3-C4-C5-C6 94°", "relative_energy_kcal_per_mol": 0.00}
{"conformer": "2", "shape": "C1-C2-C3-C4 119°; C3-C4-C5-C6 -92°", "relative_energy_kcal_per_mol": 0.03}
{"conformer": "3", "shape": "C1-C2-C3-C4 1°; C3-C4-C5-C6 25°", "relative_energy_kcal_per_mol": 0.26}
{"conformer": "4", "shape": "C1-C2-C3-C4 119°; C3-C4-C5-C6 -36°", "relative_energy_kcal_per_mol": 0.77}

19
CC/C=C/C1CC1 conformer 1, 0.00 kcal/mol
C 2.5994 0.3680 1.2318
C 1.1767 0.6352 1.7171
C 0.1862 0.6044 0.5957
C -0.8347 -0.2500 0.5116
C -1.8016 -0.3319 -0.6076
C -1.5515 -1.3023 -1.7356
C -1.4621 0.1802 -1.9747
H 3.3136 0.4244 2.0523
H 2.8947 1.0993 0.4791
H 2.6718 -0.6213 0.7815
H 0.8935 -0.1011 2.4711
H 1.1445 1.6148 2.2011
H 0.3378 1.3254 -0.2021
H -0.9843 -0.9609 1.3198
H -2.8401 -0.2382 -0.3156
H -2.3939 -1.8377 -2.1456
H -0.6236 -1.8533 -1.7043
H -0.4787 0.5963 -2.1286
H -2.2476 0.6484 -2.5471

19
CC/C=C/C1CC1 conformer 2, 0.03 kcal/mol
C -2.0782 -1.6176 -1.6301
C -1.6335 -1.3117 -0.2020
C -0.3714 -0.5078 -0.1677
C -0.2634 0.7059 0.3748
C 0.9721 1.5210 0.4337
C 1.8754 1.4154 1.6387
C 2.3298 0.8999 0.3007
H -1.2930 -2.1406 -2.1764
H -2.9684 -2.2449 -1.6397
H -2.3012 -0.6975 -2.1687
H -2.4205 -0.7728 0.3278
H -1.4804 -2.2534 0.3315
H 0.4977 -0.9538 -0.6426
H -1.1448 1.1497 0.8301
H 0.8726 2.5219 0.0332
H 2.3262 2.3184 2.0210
H 1.6052 0.6812 2.3828
H 3.0893 1.4571 -0.2254
H 2.3864 -0.1704 0.1783

19
CC/C=C/C1CC1 conformer 3, 0.26 kcal/mol
C 2.6747 0.0688 -0.9172
C 1.9849 0.9664 0.0967
C 0.6012 0.5425 0.4918
C -0.0428 -0.5378 0.0472
C -1.4193 -0.9284 0.4354
C -2.4161 0.0808 0.9198
C -2.5803 -0.5349 -0.4436
H 2.1043 0.0106 -1.8437
H 3.6646 0.4537 -1.1562
H 2.7928 -0.9439 -0.5326
H 2.5959 1.0327 1.0012
H 1.9363 1.9871 -0.2927
H 0.0987 1.1847 1.2082
H 0.4494 -1.1998 -0.6573
H -1.5022 -1.9158 0.8724
H -3.1018 -0.2198 1.6968
H -2.1094 1.1144 0.9600
H -3.3751 -1.2502 -0.5903
H -2.3557 0.0889 -1.2957

19
CC/C=C/C1CC1 conformer 4, 0.77 kcal/mol
C -1.3693 1.1867 2.3296
C -1.7651 0.6432 0.9590
C -0.5743 0.3078 0.1165
C -0.2957 -0.9161 -0.3387
C 0.8770 -1.2917 -1.1647
C 1.4158 -0.3358 -2.2015
C 2.2058 -0.6064 -0.9603
H -0.7626 2.0868 2.2295
H -2.2475 1.4385 2.9227
H -0.7840 0.4505 2.8789
H -2.3838 -0.2483 1.0753
H -2.3777 1.3882 0.4453
H 0.0995 1.1315 -0.1094
H -0.9822 -1.7209 -0.0958
H 0.9277 -2.3385 -1.4252
H 1.7735 -0.7470 -3.1327
H 0.9077 0.6137 -2.2814
H 3.1011 -1.2025 -1.0470
H 2.2341 0.1602 -0.2003